# Reaction enthalpies from bond strengths, calculated (gas phase, 298.15 K, bond dissociation enthalpies in kJ/mol, ±3 kJ/mol)

CC(=O)Oc1ccc(S(C)(=O)=O)cc1C=O + ClCl -> CC(=O)Oc1c(Cl)cc(S(C)(=O)=O)cc1C=O + Cl; broken C-H in CC(=O)Oc1ccc(S(C)(=O)=O)cc1C=O 483.4, Cl-Cl in ClCl 242.0; formed C-Cl in CC(=O)Oc1c(Cl)cc(S(C)(=O)=O)cc1C=O 404.4, H-Cl in Cl 431.1; ΔH 725.4 - 835.5 = -110.1 kJ/mol

CC(=O)c1cc(C(N)=O)ccc1S(C)(=O)=O + ClCl -> Cl + CC(=O)c1c(S(C)(=O)=O)ccc(C(N)=O)c1Cl; broken H-C in CC(=O)c1cc(C(N)=O)ccc1S(C)(=O)=O 466.4, Cl-Cl in ClCl 242.0; formed H-Cl in Cl 431.1, C-Cl in CC(=O)c1c(S(C)(=O)=O)ccc(C(N)=O)c1Cl 381.1; ΔH 708.4 - 812.2 = -103.8 kJ/mol